Effects of one substituent, computed (gas phase, 298.15 K, ±0.6 kcal/mol)

Addition of methanol to the carbonyl group with CO

{"substituent": "acetoxy", "molecule": "CCC(=O)COC(C)=O", "product": "CCC(O)(COC(C)=O)OC", "reaction_enthalpy_kcal_per_mol": -10.7}
{"substituent": "methylsulfonyl", "molecule": "CCC(=O)CS(C)(=O)=O", "product": "CCC(O)(CS(C)(=O)=O)OC", "reaction_enthalpy_kcal_per_mol": -11.7}
{"substituent": "carbamoyl", "molecule": "CCC(=O)CC(N)=O", "product": "CCC(O)(CC(N)=O)OC", "reaction_enthalpy_kcal_per_mol": -10.7}
{"substituent": "trifluoromethyl", "molecule": "CCC(=O)CC(F)(F)F", "product": "CCC(O)(CC(F)(F)F)OC", "reaction_enthalpy_kcal_per_mol": -9.2}
{"substituent": "mercapto", "molecule": "CCC(=O)CS", "product": "CCC(O)(CS)OC", "reaction_enthalpy_kcal_per_mol": -11.4}
{"substituent": "vinyl", "molecule": "C=CCC(=O)CC", "product": "C=CCC(O)(CC)OC", "reaction_enthalpy_kcal_per_mol": -10.1}
{"substituent": "2-furyl", "molecule": "CCC(=O)Cc1ccco1", "product": "CCC(O)(Cc1ccco1)OC", "reaction_enthalpy_kcal_per_mol": -9.5}
{"substituent": "bromo", "molecule": "CCC(=O)CBr", "product": "CCC(O)(CBr)OC", "reaction_enthalpy_kcal_per_mol": -10.9}
{"substituent": "fluoromethyl", "molecule": "CCC(=O)CCF", "product": "CCC(O)(CCF)OC", "reaction_enthalpy_kcal_per_mol": -9.8}
{"substituent": "dimethylamino", "molecule": "CCC(=O)CN(C)C", "product": "CCC(O)(CN(C)C)OC", "reaction_enthalpy_kcal_per_mol": -11.0}
{"substituent": "phenyl", "molecule": "CCC(=O)Cc1ccccc1", "product": "CCC(O)(Cc1ccccc1)OC", "reaction_enthalpy_kcal_per_mol": -9.7}
{"substituent": "benzyl", "molecule": "CCC(=O)CCc1ccccc1", "product": "CCC(O)(CCc1ccccc1)OC", "reaction_enthalpy_kcal_per_mol": -7.2}
{"substituent": "aminomethyl", "molecule": "CCC(=O)CCN", "product": "CCC(O)(CCN)OC", "reaction_enthalpy_kcal_per_mol": -10.4}
{"substituent": "cyano", "molecule": "CCC(=O)CC#N", "product": "CCC(O)(CC#N)OC", "reaction_enthalpy_kcal_per_mol": -10.7}
{"substituent": "methoxycarbonyl", "molecule": "CCC(=O)CC(=O)OC", "product": "CCC(O)(CC(=O)OC)OC", "reaction_enthalpy_kcal_per_mol": -12.2}
{"substituent": "H", "molecule": "CCC(C)=O", "product": "CCC(C)(O)OC", "reaction_enthalpy_kcal_per_mol": -8.1}
{"substituent": "hydroxy", "molecule": "CCC(=O)CO", "product": "CCC(O)(CO)OC", "reaction_enthalpy_kcal_per_mol": -9.4}
{"substituent": "methylthio", "molecule": "CCC(=O)CSC", "product": "CCC(O)(CSC)OC", "reaction_enthalpy_kcal_per_mol": -10.0}
{"substituent": "nitro", "molecule": "CCC(=O)C[N+](=O)[O-]", "product": "CCC(O)(C[N+](=O)[O-])OC", "reaction_enthalpy_kcal_per_mol": -12.4}
{"substituent": "chloro", "molecule": "CCC(=O)CCl", "product": "CCC(O)(CCl)OC", "reaction_enthalpy_kcal_per_mol": -10.1}
{"substituent": "cyclopropyl", "molecule": "CCC(=O)CC1CC1", "product": "CCC(O)(CC1CC1)OC", "reaction_enthalpy_kcal_per_mol": -9.4}
{"substituent": "ethynyl", "molecule": "C#CCC(=O)CC", "product": "C#CCC(O)(CC)OC", "reaction_enthalpy_kcal_per_mol": -10.1}
{"substituent": "fluoro", "molecule": "CCC(=O)CF", "product": "CCC(O)(CF)OC", "reaction_enthalpy_kcal_per_mol": -9.8}
{"substituent": "isopropyl", "molecule": "CCC(=O)CC(C)C", "product": "CCC(O)(CC(C)C)OC", "reaction_enthalpy_kcal_per_mol": -5.7}
{"substituent": "ethyl", "molecule": "CCCC(=O)CC", "product": "CCCC(O)(CC)OC", "reaction_enthalpy_kcal_per_mol": -7.5}
{"substituent": "methoxy", "molecule": "CCC(=O)COC", "product": "CCC(O)(COC)OC", "reaction_enthalpy_kcal_per_mol": -8.8}
{"substituent": "acetamido", "molecule": "CCC(=O)CNC(C)=O", "product": "CCC(O)(CNC(C)=O)OC", "reaction_enthalpy_kcal_per_mol": -8.5}
{"substituent": "tert-butyl", "molecule": "CCC(=O)CC(C)(C)C", "product": "CCC(O)(CC(C)(C)C)OC", "reaction_enthalpy_kcal_per_mol": -5.1}
{"substituent": "methyl", "molecule": "CCC(=O)CC", "product": "CCC(O)(CC)OC", "reaction_enthalpy_kcal_per_mol": -7.7}
{"substituent": "dihydroxyboryl", "molecule": "CCC(=O)CB(O)O", "product": "CCC(O)(CB(O)O)OC", "reaction_enthalpy_kcal_per_mol": -5.8}
{"substituent": "carboxy", "molecule": "CCC(=O)CC(=O)O", "product": "CCC(O)(CC(=O)O)OC", "reaction_enthalpy_kcal_per_mol": -12.0}
{"substituent": "amino", "molecule": "CCC(=O)CN", "product": "CCC(O)(CN)OC", "reaction_enthalpy_kcal_per_mol": -11.4}
{"substituent": "4-nitrophenyl", "molecule": "CCC(=O)Cc1ccc([N+](=O)[O-])cc1", "product": "CCC(O)(Cc1ccc([N+](=O)[O-])cc1)OC", "reaction_enthalpy_kcal_per_mol": -10.1}
{"substituent": "hydroxymethyl", "molecule": "CCC(=O)CCO", "product": "CCC(O)(CCO)OC", "reaction_enthalpy_kcal_per_mol": -6.7}
{"substituent": "cyanomethyl", "molecule": "CCC(=O)CCC#N", "product": "CCC(O)(CCC#N)OC", "reaction_enthalpy_kcal_per_mol": -8.6}

Bond dissociation enthalpy

{"substituent": "acetamido", "molecule": "C=CC(NC(C)=O)OC(=O)CC#CC", "product": "C=CC([O])NC(C)=O + CC#CC[C]=O", "bond_dissociation_enthalpy_kcal_per_mol": 98.9}
{"substituent": "formyl", "molecule": "C=CC(C=O)OC(=O)CC#CC", "product": "C=CC([O])C=O + CC#CC[C]=O", "bond_dissociation_enthalpy_kcal_per_mol": 99.2}
{"substituent": "fluoro", "molecule": "C=CC(F)OC(=O)CC#CC", "product": "C=CC([O])F + CC#CC[C]=O", "bond_dissociation_enthalpy_kcal_per_mol": 95.8}
{"substituent": "hydroxymethyl", "molecule": "C=CC(CO)OC(=O)CC#CC", "product": "C=CC([O])CO + CC#CC[C]=O", "bond_dissociation_enthalpy_kcal_per_mol": 99.1}
{"substituent": "bromo", "molecule": "C=CC(Br)OC(=O)CC#CC", "product": "C=CC([O])Br + CC#CC[C]=O", "bond_dissociation_enthalpy_kcal_per_mol": 97.4}
{"substituent": "H", "molecule": "C=CCOC(=O)CC#CC", "product": "C=CC[O] + CC#CC[C]=O", "bond_dissociation_enthalpy_kcal_per_mol": 99.7}

{"substituent": "aminomethyl", "molecule": "CSC(N)C(=O)NCCN", "product": "CS[CH]C(=O)NCCN + [NH2]", "bond_dissociation_enthalpy_kcal_per_mol": 75.3}
{"substituent": "methylsulfonyl", "molecule": "CSC(N)C(=O)NCS(C)(=O)=O", "product": "CS[CH]C(=O)NCS(C)(=O)=O + [NH2]", "bond_dissociation_enthalpy_kcal_per_mol": 75.8}
{"substituent": "amino", "molecule": "CSC(N)C(=O)NCN", "product": "CS[CH]C(=O)NCN + [NH2]", "bond_dissociation_enthalpy_kcal_per_mol": 79.2}
{"substituent": "carboxy", "molecule": "CSC(N)C(=O)NCC(=O)O", "product": "CS[CH]C(=O)NCC(=O)O + [NH2]", "bond_dissociation_enthalpy_kcal_per_mol": 75.2}
{"substituent": "acetoxy", "molecule": "CSC(N)C(=O)NCOC(C)=O", "product": "CS[CH]C(=O)NCOC(C)=O + [NH2]", "bond_dissociation_enthalpy_kcal_per_mol": 76.6}
{"substituent": "trifluoromethyl", "molecule": "CSC(N)C(=O)NCC(F)(F)F", "product": "CS[CH]C(=O)NCC(F)(F)F + [NH2]", "bond_dissociation_enthalpy_kcal_per_mol": 76.7}
{"substituent": "phenyl", "molecule": "CSC(N)C(=O)NCc1ccccc1", "product": "CS[CH]C(=O)NCc1ccccc1 + [NH2]", "bond_dissociation_enthalpy_kcal_per_mol": 77.7}
{"substituent": "carbamoyl", "molecule": "CSC(N)C(=O)NCC(N)=O", "product": "CS[CH]C(=O)NCC(N)=O + [NH2]", "bond_dissociation_enthalpy_kcal_per_mol": 75.7}
{"substituent": "cyclopropyl", "molecule": "CSC(N)C(=O)NCC1CC1", "product": "CS[CH]C(=O)NCC1CC1 + [NH2]", "bond_dissociation_enthalpy_kcal_per_mol": 77.1}
{"substituent": "benzyl", "molecule": "CSC(N)C(=O)NCCc1ccccc1", "product": "CS[CH]C(=O)NCCc1ccccc1 + [NH2]", "bond_dissociation_enthalpy_kcal_per_mol": 77.7}
{"substituent": "acetyl", "molecule": "CSC(N)C(=O)NCC(C)=O", "product": "CS[CH]C(=O)NCC(C)=O + [NH2]", "bond_dissociation_enthalpy_kcal_per_mol": 75.1}
{"substituent": "chloro", "molecule": "CSC(N)C(=O)NCCl", "product": "CS[CH]C(=O)NCCl + [NH2]", "bond_dissociation_enthalpy_kcal_per_mol": 77.8}
{"substituent": "mercapto", "molecule": "CSC(N)C(=O)NCS", "product": "CS[CH]C(=O)NCS + [NH2]", "bond_dissociation_enthalpy_kcal_per_mol": 76.5}
{"substituent": "formyl", "molecule": "CSC(N)C(=O)NCC=O", "product": "CS[CH]C(=O)NCC=O + [NH2]", "bond_dissociation_enthalpy_kcal_per_mol": 75.9}
{"substituent": "cyano", "molecule": "CSC(N)C(=O)NCC#N", "product": "CS[CH]C(=O)NCC#N + [NH2]", "bond_dissociation_enthalpy_kcal_per_mol": 75.8}
{"substituent": "hydroxymethyl", "molecule": "CSC(N)C(=O)NCCO", "product": "CS[CH]C(=O)NCCO + [NH2]", "bond_dissociation_enthalpy_kcal_per_mol": 77.0}
{"substituent": "vinyl", "molecule": "C=CCNC(=O)C(N)SC", "product": "C=CCNC(=O)[CH]SC + [NH2]", "bond_dissociation_enthalpy_kcal_per_mol": 77.6}
{"substituent": "bromo", "molecule": "CSC(N)C(=O)NCBr", "product": "CS[CH]C(=O)NCBr + [NH2]", "bond_dissociation_enthalpy_kcal_per_mol": 76.8}
{"substituent": "ethyl", "molecule": "CCCNC(=O)C(N)SC", "product": "CCCNC(=O)[CH]SC + [NH2]", "bond_dissociation_enthalpy_kcal_per_mol": 77.5}
{"substituent": "dimethylamino", "molecule": "CSC(N)C(=O)NCN(C)C", "product": "CS[CH]C(=O)NCN(C)C + [NH2]", "bond_dissociation_enthalpy_kcal_per_mol": 74.9}
{"substituent": "nitro", "molecule": "CSC(N)C(=O)NC[N+](=O)[O-]", "product": "CS[CH]C(=O)NC[N+](=O)[O-] + [NH2]", "bond_dissociation_enthalpy_kcal_per_mol": 75.6}
{"substituent": "acetamido", "molecule": "CSC(N)C(=O)NCNC(C)=O", "product": "CS[CH]C(=O)NCNC(C)=O + [NH2]", "bond_dissociation_enthalpy_kcal_per_mol": 74.3}
{"substituent": "H", "molecule": "CNC(=O)C(N)SC", "product": "CNC(=O)[CH]SC + [NH2]", "bond_dissociation_enthalpy_kcal_per_mol": 77.3}
{"substituent": "hydroxy", "molecule": "CSC(N)C(=O)NCO", "product": "CS[CH]C(=O)NCO + [NH2]", "bond_dissociation_enthalpy_kcal_per_mol": 75.7}
{"substituent": "ethynyl", "molecule": "C#CCNC(=O)C(N)SC", "product": "C#CCNC(=O)[CH]SC + [NH2]", "bond_dissociation_enthalpy_kcal_per_mol": 77.0}
{"substituent": "methylthio", "molecule": "CSCNC(=O)C(N)SC", "product": "CS[CH]C(=O)NCSC + [NH2]", "bond_dissociation_enthalpy_kcal_per_mol": 77.0}
{"substituent": "isopropyl", "molecule": "CSC(N)C(=O)NCC(C)C", "product": "CS[CH]C(=O)NCC(C)C + [NH2]", "bond_dissociation_enthalpy_kcal_per_mol": 77.5}
{"substituent": "methyl", "molecule": "CCNC(=O)C(N)SC", "product": "CCNC(=O)[CH]SC + [NH2]", "bond_dissociation_enthalpy_kcal_per_mol": 77.1}
{"substituent": "fluoro", "molecule": "CSC(N)C(=O)NCF", "product": "CS[CH]C(=O)NCF + [NH2]", "bond_dissociation_enthalpy_kcal_per_mol": 75.4}
{"substituent": "tert-butyl", "molecule": "CSC(N)C(=O)NCC(C)(C)C", "product": "CS[CH]C(=O)NCC(C)(C)C + [NH2]", "bond_dissociation_enthalpy_kcal_per_mol": 77.5}
{"substituent": "methoxycarbonyl", "molecule": "COC(=O)CNC(=O)C(N)SC", "product": "COC(=O)CNC(=O)[CH]SC + [NH2]", "bond_dissociation_enthalpy_kcal_per_mol": 77.3}
{"substituent": "methoxy", "molecule": "COCNC(=O)C(N)SC", "product": "COCNC(=O)[CH]SC + [NH2]", "bond_dissociation_enthalpy_kcal_per_mol": 76.3}